Tautomers, computed (isolated molecules, 298.15 K, from a machine-learned potential, ±0.018 eV)

| tautomer A | tautomer B | ΔH (A to B) (eV) | ΔG (A to B) (eV) |
| --- | --- | --- | --- |
| O=C=CCCl | OC#CCCl | 1.382 | 1.352 |
| C=CNC(C=C)C(=O)O | C=CC(N=CC)=C(O)O | 0.448 | 0.431 |
| C=CNC(C=C)C(=O)O | C=CC(N=CC)C(=O)O | -0.178 | -0.201 |
| C=CNC(C=C)C(=O)O | C=CNC(C=C)=C(O)O | 0.702 | 0.696 |